# Bond lengths and angles (computed, isolated molecules, atoms numbered as in the SMILES, hydrogens last)

## NN[C@]12CC[C@H](Cl)[C@H](OCc3nc(F)c[nH]3)[C@H]1CC[C@@H](Br)C2

bond	length (Å)
N1-N2	1.432
N2-C3	1.476
C3-C4	1.536
C4-C5	1.528
C5-C6	1.515
C6-Cl7	1.798
C6-C8	1.520
C8-O9	1.418
O9-C10	1.418
C10-C11	1.490
C11:N12	1.318
N12:C13	1.351
C13-F14	1.325
C13:C15	1.365
C15:N16	1.379
C8-C17	1.537
C17-C18	1.531
C18-C19	1.519
C19-C20	1.516
C20-Br21	1.974
C20-C22	1.519
C17-C3	1.544
C22-C3	1.538
N16:C11	1.350

angle	value (degrees)
N1-N2-C3	111.3
N2-C3-C4	111.8
N2-C3-C17	106.3
N2-C3-C22	105.6
C4-C3-C17	110.5
C4-C3-C22	111.9
C17-C3-C22	110.5
C3-C4-C5	112.6
C4-C5-C6	108.7
C5-C6-Cl7	111.1
C5-C6-C8	111.8
Cl7-C6-C8	109.9
C6-C8-O9	106.6
C6-C8-C17	111.0

## NN[C@]12CC[C@H]1CNC2

bond	length (Å)
N1-N2	1.425
N2-C3	1.447
C3-C4	1.541
C4-C5	1.546
C5-C6	1.546
C6-C7	1.518
C7-N8	1.465
N8-C9	1.461
C6-C3	1.577
C9-C3	1.523

angle	value (degrees)
N1-N2-C3	115.3
N2-C3-C4	113.1
N2-C3-C6	121.2
N2-C3-C9	112.7
C4-C3-C6	89.7
C4-C3-C9	114.2
C6-C3-C9	103.9
C3-C4-C5	90.4
C4-C5-C6	90.7
C5-C6-C7	114.8
C5-C6-C3	89.1
C7-C6-C3	104.5
C6-C7-N8	102.2
C7-N8-C9	105.1

## NN[C@]12CCC[C@]13[C@H](NC2)N[C@H](Cl)[C@H]3CNc1nnn[nH]1

bond	length (Å)
N1-N2	1.433
N2-C3	1.483
C3-C4	1.515
C4-C5	1.556
C5-C6	1.561
C6-C7	1.533
C7-C8	1.535
C8-N9	1.486
N9-C10	1.483
C8-N11	1.454
N11-C12	1.416
C12-Cl13	1.849
C12-C14	1.539
C14-C15	1.527
C15-N16	1.463
N16-C17	1.359
C17:N18	1.317
N18:N19	1.367
N19:N20	1.279
N20:N21	1.360
C7-C3	1.543
N21:C17	1.345
C10-C3	1.517
C14-C7	1.580

angle	value (degrees)
N1-N2-C3	109.3
N2-C3-C4	105.8
N2-C3-C7	107.8
N2-C3-C10	109.1
C4-C3-C7	102.2
C4-C3-C10	128.7
C7-C3-C10	101.5
C3-C4-C5	101.3
C4-C5-C6	107.1
C5-C6-C7	102.8
C6-C7-C8	126.1
C6-C7-C3	100.3
C6-C7-C14	113.0
C8-C7-C3	102.4

## NN[C@]12CCC[C@H]1CCCC[C@H]2S(N)(=O)=O

bond	length (Å)
N1-N2	1.431
N2-C3	1.475
C3-C4	1.549
C4-C5	1.538
C5-C6	1.528
C6-C7	1.533
C7-C8	1.532
C8-C9	1.528
C9-C10	1.528
C10-C11	1.524
C11-C12	1.534
C12-S13	1.792
S13-N14	1.650
S13=O15	1.437
S13=O16	1.430
C7-C3	1.558
C12-C3	1.554

angle	value (degrees)
N1-N2-C3	112.1
N2-C3-C4	105.9
N2-C3-C7	104.4
N2-C3-C12	112.8
C4-C3-C7	105.3
C4-C3-C12	113.8
C7-C3-C12	113.7
C3-C4-C5	106.4
C4-C5-C6	104.6
C5-C6-C7	103.9
C6-C7-C8	110.6
C6-C7-C3	101.6
C8-C7-C3	120.0
C7-C8-C9	114.3

## NN[C@]12CCC[C@@H]1CCCC[C@@H]2S(N)(=O)=O

bond	length (Å)
N1-N2	1.436
N2-C3	1.468
C3-C4	1.534
C4-C5	1.534
C5-C6	1.538
C6-C7	1.533
C7-C8	1.527
C8-C9	1.530
C9-C10	1.528
C10-C11	1.530
C11-C12	1.540
C12-S13	1.795
S13-N14	1.636
S13=O15	1.438
S13=O16	1.431
C7-C3	1.558
C12-C3	1.552

angle	value (degrees)
N1-N2-C3	114.6
N2-C3-C4	109.0
N2-C3-C7	106.5
N2-C3-C12	115.6
C4-C3-C7	99.8
C4-C3-C12	114.1
C7-C3-C12	110.4
C3-C4-C5	105.1
C4-C5-C6	105.3
C5-C6-C7	105.9
C6-C7-C8	112.8
C6-C7-C3	103.3
C8-C7-C3	117.5
C7-C8-C9	114.7

## NN[C@]12CCC[C@@H]1CCOCC2

bond	length (Å)
N1-N2	1.434
N2-C3	1.468
C3-C4	1.528
C4-C5	1.537
C5-C6	1.545
C6-C7	1.532
C7-C8	1.520
C8-C9	1.519
C9-O10	1.421
O10-C11	1.419
C11-C12	1.532
C7-C3	1.542
C12-C3	1.532

angle	value (degrees)
N1-N2-C3	111.1
N2-C3-C4	108.4
N2-C3-C7	108.4
N2-C3-C12	114.1
C4-C3-C7	100.7
C4-C3-C12	112.1
C7-C3-C12	112.3
C3-C4-C5	105.0
C4-C5-C6	105.5
C5-C6-C7	105.3
C6-C7-C8	114.6
C6-C7-C3	104.0
C8-C7-C3	117.3
C7-C8-C9	113.4